**Electron affinities of radicals (calculated, isolated molecules, 298.15 K, ±2 kJ/mol)**

radical: anion, electron affinity (kJ/mol)
C=Cc1cccc([N]C(=O)CS(C)(=O)=O)c1: C=Cc1cccc([N-]C(=O)CS(C)(=O)=O)c1, 315.8
C=Cc1cccc(NC(=O)[CH]S(C)(=O)=O)c1: C=Cc1cccc(NC(=O)[CH-]S(C)(=O)=O)c1, 321.2
[CH2]S(=O)(=O)CC(=O)Nc1cccc(C=C)c1: C=Cc1cccc(NC(=O)CS([CH2-])(=O)=O)c1, 277.3
[CH2]C(=O)CC1C(=O)NC(=O)C1N: [CH2-]C(=O)CC1C(=O)NC(=O)C1N, 241.6
CC(=O)[CH]C1C(=O)NC(=O)C1N: CC(=O)[CH-]C1C(=O)NC(=O)C1N, 239.9
CC(=O)C[C]1C(=O)NC(=O)C1N: CC(=O)C[C-]1C(=O)NC(=O)C1N, 231.3
CC(=O)CC1[C](N)C(=O)NC1=O: CC(=O)CC1C(=O)NC(=O)[C-]1N, 151.8
CC(=O)CC1C(=O)NC(=O)C1[NH]: CC(=O)CC1C(=O)NC(=O)C1[NH-], 175.4
CN(C)[C]1CC(C(C)(C)C)OC1=O: CN(C)[C-]1CC(C(C)(C)C)OC1=O, 118.1
[O]CCC1=CC1c1cccs1: [O-]CCC1=CC1c1cccs1, 218.7
[O]c1c[nH]c2cc(C3CC3)ccc12: [O-]c1c[nH]c2cc(C3CC3)ccc12, 147.3
OC1=C[N]c2cc(C3CC3)ccc21: Oc1c[n-]c2cc(C3CC3)ccc12, 197.2
Cc1cc(C#Cc2ccccn2)cc2c1C[N]CC2: Cc1cc(C#Cc2ccccn2)cc2c1C[N-]CC2, 114.0